**Calculated bond strengths of NCCNS(=O)(=O)c1cccc(S)c1 (isolated molecules, 298.15 K, ±2 kJ/mol)**

| bond | radicals formed | bond dissociation enthalpy (kJ/mol) |
| --- | --- | --- |
| C-N | amino radical, [NH2] + [CH2]CNS(=O)(=O)c1cccc(S)c1 | 370 |
| C-C | [CH2]N + [CH2]NS(=O)(=O)c1cccc(S)c1 | 337 |
| C-N | [CH2]CN + [NH]S(=O)(=O)c1cccc(S)c1 | 397 |
| N-S | [NH]CCN + O=[S](=O)c1cccc(S)c1 | 317 |
| C-S | NCCN[S](=O)=O + Sc1c[c]ccc1 | 354 |
| C-S | NCCNS(=O)(=O)c1c[c]ccc1 + sulfanyl radical, [SH] | 367 |
| N-H | [NH]CCNS(=O)(=O)c1cccc(S)c1 + hydrogen atom, [H] | 420 |
| C-H | N[CH]CNS(=O)(=O)c1cccc(S)c1 + hydrogen atom, [H] | 385 |
| C-H | NC[CH]NS(=O)(=O)c1cccc(S)c1 + hydrogen atom, [H] | 395 |
| N-H | NCC[N]S(=O)(=O)c1cccc(S)c1 + hydrogen atom, [H] | 430 |
| C-H | NCCNS(=O)(=O)c1[c]ccc(S)c1 + hydrogen atom, [H] | 482 |
| C-H | NCCNS(=O)(=O)c1c[c]cc(S)c1 + hydrogen atom, [H] | 473 |
| C-H | NCCNS(=O)(=O)c1cc[c]c(S)c1 + hydrogen atom, [H] | 473 |
| S-H | NCCNS(=O)(=O)c1cccc([S])c1 + hydrogen atom, [H] | 340 |
| C-H | NCCNS(=O)(=O)c1[c]c(S)ccc1 + hydrogen atom, [H] | 479 |